# Proton affinities of CN(C)C1CNC1=O, calculated (gas phase, 298.15 K, ±1.9 kJ/mol)

| ion formed | atom | proton affinity (kJ/mol) |
| --- | --- | --- |
| C[NH+](C)C1CNC1=O | N | 931.7 |
| CN(C)C1CNC1=[OH+] | O | 876.1 |